## Enthalpies of homolysis, calculated (gas phase, 298.15 K, ±0.02 eV)

### CC(=O)Oc1oc(Cl)cc1C(=O)O

{"bond": "C-O", "radicals_formed": "acetyl radical (C[C]=O) + [O]c1oc(Cl)cc1C(=O)O", "enthalpy_of_homolysis_ev": 2.419}
{"bond": "C-C", "radicals_formed": "methyl radical ([CH3]) + O=[C]Oc1oc(Cl)cc1C(=O)O", "enthalpy_of_homolysis_ev": 4.208}
{"bond": "C-H", "radicals_formed": "[CH2]C(=O)Oc1oc(Cl)cc1C(=O)O + hydrogen atom ([H])", "enthalpy_of_homolysis_ev": 4.317}
{"bond": "C-Cl", "radicals_formed": "CC(=O)Oc1o[c]cc1C(=O)O + chlorine atom ([Cl])", "enthalpy_of_homolysis_ev": 4.389}
{"bond": "C-O", "radicals_formed": "CC([O])=O + O=C(O)c1[c]oc(Cl)c1", "enthalpy_of_homolysis_ev": 4.679}
{"bond": "C-O", "radicals_formed": "CC(=O)Oc1oc(Cl)cc1[C]=O + hydroxyl radical ([OH])", "enthalpy_of_homolysis_ev": 4.786}
{"bond": "O-H", "radicals_formed": "CC(=O)Oc1oc(Cl)cc1C([O])=O + hydrogen atom ([H])", "enthalpy_of_homolysis_ev": 4.821}
{"bond": "C-C", "radicals_formed": "CC(=O)Oc1[c]cc(Cl)o1 + O=[C]O", "enthalpy_of_homolysis_ev": 5.005}
{"bond": "C-H", "radicals_formed": "CC(=O)Oc1oc(Cl)[c]c1C(=O)O + hydrogen atom ([H])", "enthalpy_of_homolysis_ev": 5.308}

### C#CCC(=CCCO)C1CC1

{"bond": "C-C", "radicals_formed": "C#CCC(=C[CH2])C1CC1 + [CH2]O", "enthalpy_of_homolysis_ev": 3.133}
{"bond": "C-H", "radicals_formed": "C#C[CH]C(=CCCO)C1CC1 + hydrogen atom ([H])", "enthalpy_of_homolysis_ev": 3.436}
{"bond": "C-C", "radicals_formed": "C#C[CH2] + OCCC=[C]C1CC1", "enthalpy_of_homolysis_ev": 3.691}
{"bond": "C-H", "radicals_formed": "C#CCC(=C[CH]CO)C1CC1 + hydrogen atom ([H])", "enthalpy_of_homolysis_ev": 3.699}
{"bond": "C-H", "radicals_formed": "C#CCC(=CC[CH]O)C1CC1 + hydrogen atom ([H])", "enthalpy_of_homolysis_ev": 4.077}
{"bond": "C-H", "radicals_formed": "C#CCC(=CCCO)[C]1CC1 + hydrogen atom ([H])", "enthalpy_of_homolysis_ev": 4.078}
{"bond": "C-O", "radicals_formed": "C#CCC(=CC[CH2])C1CC1 + hydroxyl radical ([OH])", "enthalpy_of_homolysis_ev": 4.145}
{"bond": "C-C", "radicals_formed": "[CH]=C(CC#C)C1CC1 + [CH2]CO", "enthalpy_of_homolysis_ev": 4.419}
{"bond": "O-H", "radicals_formed": "C#CCC(=CCC[O])C1CC1 + hydrogen atom ([H])", "enthalpy_of_homolysis_ev": 4.595}
{"bond": "C-H", "radicals_formed": "C#CCC(=[C]CCO)C1CC1 + hydrogen atom ([H])", "enthalpy_of_homolysis_ev": 4.686}
{"bond": "C-C", "radicals_formed": "C#CC[C]=CCCO + [CH]1CC1", "enthalpy_of_homolysis_ev": 4.696}
{"bond": "C-H", "radicals_formed": "C#CCC(=CCCO)C1[CH]C1 + hydrogen atom ([H])", "enthalpy_of_homolysis_ev": 4.698}
{"bond": "C-C", "radicals_formed": "[C]#C + [CH2]C(=CCCO)C1CC1", "enthalpy_of_homolysis_ev": 4.788}
{"bond": "C-H", "radicals_formed": "[C]#CCC(=CCCO)C1CC1 + hydrogen atom ([H])", "enthalpy_of_homolysis_ev": 5.775}

### CC#CCN=C(CS)OC

{"bond": "C-N", "radicals_formed": "[CH2]C#CC + COC(=[N])CS", "enthalpy_of_homolysis_ev": 2.928}
{"bond": "C-S", "radicals_formed": "[CH2]C(=NCC#CC)OC + sulfanyl radical ([SH])", "enthalpy_of_homolysis_ev": 2.932}
{"bond": "C-O", "radicals_formed": "CC#CCN=C([O])CS + methyl radical ([CH3])", "enthalpy_of_homolysis_ev": 3.188}
{"bond": "C-H", "radicals_formed": "CC#C[CH]N=C(CS)OC + hydrogen atom ([H])", "enthalpy_of_homolysis_ev": 3.482}
{"bond": "S-H", "radicals_formed": "CC#CCN=C(C[S])OC + hydrogen atom ([H])", "enthalpy_of_homolysis_ev": 3.781}
{"bond": "C-H", "radicals_formed": "CC#CCN=C([CH]S)OC + hydrogen atom ([H])", "enthalpy_of_homolysis_ev": 3.799}
{"bond": "C-C", "radicals_formed": "CC#CCN=[C]OC + [CH2]S", "enthalpy_of_homolysis_ev": 3.812}
{"bond": "C-H", "radicals_formed": "[CH2]C#CCN=C(CS)OC + hydrogen atom ([H])", "enthalpy_of_homolysis_ev": 3.950}
{"bond": "C-O", "radicals_formed": "CC#CCN=[C]CS + methoxy radical (C[O])", "enthalpy_of_homolysis_ev": 4.229}
{"bond": "C-H", "radicals_formed": "[CH2]OC(CS)=NCC#CC + hydrogen atom ([H])", "enthalpy_of_homolysis_ev": 4.303}
{"bond": "C-C", "radicals_formed": "[C]#CC + [CH2]N=C(CS)OC", "enthalpy_of_homolysis_ev": 4.854}
{"bond": "C-C", "radicals_formed": "methyl radical ([CH3]) + [C]#CCN=C(CS)OC", "enthalpy_of_homolysis_ev": 5.433}